Computed conformers (gas phase, atoms numbered as in the SMILES, hydrogens last, from a machine-learned potential, ±0.1 kcal/mol)

O=Cc1ccc2ccc(Cl)nc2c1

conformer: shape | energy above the lowest (kcal/mol)
1: O1-C2-C3-C4 0° | 0.00
2: O1-C2-C3-C4 180° | 1.38

C=CCC[C@](N)(C#N)CN

1: C1-C2-C3-C4 117°; C2-C3-C4-C5 -177°; C3-C4-C5-N6 -178°; C4-C5-N6-H18 -171°; C4-C5-C9-N10 -57° | 0.00
2: C1-C2-C3-C4 -118°; C2-C3-C4-C5 177°; C3-C4-C5-N6 61°; C4-C5-N6-H18 -63°; C4-C5-C9-N10 65° | 0.01
3: C1-C2-C3-C4 -118°; C2-C3-C4-C5 180°; C3-C4-C5-N6 65°; C4-C5-N6-H18 -61°; C4-C5-C9-N10 64° | 0.11
4: C1-C2-C3-C4 -126°; C2-C3-C4-C5 56°; C3-C4-C5-N6 46°; C4-C5-N6-H18 -67°; C4-C5-C9-N10 177° | 0.15
5: C1-C2-C3-C4 -124°; C2-C3-C4-C5 88°; C3-C4-C5-N6 -179°; C4-C5-N6-H18 70°; C4-C5-C9-N10 -60° | 1.04

FCO[SiH2][SiH3]

1: F1-C2-O3-Si4 -62°; C2-O3-Si4-Si5 75° | 0.00
2: F1-C2-O3-Si4 -62°; C2-O3-Si4-Si5 68° | 0.03
3: F1-C2-O3-Si4 -59°; C2-O3-Si4-Si5 -41° | 0.51
4: F1-C2-O3-Si4 -180°; C2-O3-Si4-Si5 180° | 2.26

CC(=O)N[C@H]1CC[C@H]2[C@@H](C1)[C@H](C=O)CC[C@@H]2C(C)=O

1: C1-C2-N4-C5 -180°; C2-N4-C5-C6 81°; C9-C11-C12-O13 -13°; C15-C16-C17-C18 -175°; N4 on C5 equatorial; C16 on C8 equatorial; C11 on C9 axial; C7 on C8 axial; C10 on C9 equatorial; C12 on C11 equatorial; C17 on C16 axial | 0.00
2: C1-C2-N4-C5 -177°; C2-N4-C5-C6 162°; C9-C11-C12-O13 -136°; C15-C16-C17-C18 88°; N4 on C5 axial; C16 on C8 axial; C11 on C9 equatorial; C7 on C8 equatorial; C10 on C9 axial; C12 on C11 axial; C17 on C16 equatorial | 0.05
3: C1-C2-N4-C5 -175°; C2-N4-C5-C6 162°; C9-C11-C12-O13 -129°; C15-C16-C17-C18 -48°; N4 on C5 axial; C16 on C8 axial; C11 on C9 equatorial; C7 on C8 equatorial; C10 on C9 axial; C12 on C11 axial; C17 on C16 equatorial | 0.15
4: C1-C2-N4-C5 -173°; C2-N4-C5-C6 160°; C9-C11-C12-O13 -130°; C15-C16-C17-C18 -49°; N4 on C5 axial; C16 on C8 axial; C11 on C9 equatorial; C7 on C8 equatorial; C10 on C9 axial; C12 on C11 axial; C17 on C16 equatorial | 0.22
5: C1-C2-N4-C5 -178°; C2-N4-C5-C6 80°; C9-C11-C12-O13 -99°; C15-C16-C17-C18 -175°; N4 on C5 equatorial; C16 on C8 equatorial; C11 on C9 axial; C7 on C8 axial; C10 on C9 equatorial; C12 on C11 equatorial; C17 on C16 axial | 1.95

CC(=O)N[C@H]1CC[C@@H]2[C@H](C1)[C@H](C=O)CC[C@H]2C(C)=O

1: C1-C2-N4-C5 177°; C2-N4-C5-C6 159°; C9-C11-C12-O13 -130°; C15-C16-C17-C18 -91°; N4 on C5 equatorial; C16 on C8 axial; C11 on C9 equatorial; C7 on C8 equatorial; C10 on C9 axial; C12 on C11 equatorial; C17 on C16 equatorial | 0.00
2: C1-C2-N4-C5 178°; C2-N4-C5-C6 157°; C9-C11-C12-O13 -131°; C15-C16-C17-C18 51°; N4 on C5 equatorial; C16 on C8 axial; C11 on C9 equatorial; C7 on C8 equatorial; C10 on C9 axial; C12 on C11 equatorial; C17 on C16 equatorial | 0.32
3: C1-C2-N4-C5 -179°; C2-N4-C5-C6 -64°; C9-C11-C12-O13 13°; C15-C16-C17-C18 -106°; N4 on C5 equatorial; C16 on C8 axial; C11 on C9 equatorial; C7 on C8 equatorial; C10 on C9 axial; C12 on C11 equatorial; C17 on C16 equatorial | 0.37
4: C1-C2-N4-C5 -179°; C2-N4-C5-C6 81°; C9-C11-C12-O13 -126°; C15-C16-C17-C18 68°; N4 on C5 equatorial; C16 on C8 axial; C11 on C9 equatorial; C7 on C8 equatorial; C10 on C9 axial; C12 on C11 equatorial; C17 on C16 equatorial | 0.86
5: C1-C2-N4-C5 177°; C2-N4-C5-C6 -64°; C9-C11-C12-O13 -130°; C15-C16-C17-C18 47°; N4 on C5 equatorial; C16 on C8 axial; C11 on C9 equatorial; C7 on C8 equatorial; C10 on C9 axial; C12 on C11 equatorial; C17 on C16 equatorial | 2.34

CC(=O)N[C@H]1CC[C@@H]2[C@H](C1)[C@H](C=O)CC[C@@H]2C(C)=O

1: C1-C2-N4-C5 175°; C2-N4-C5-C6 155°; C9-C11-C12-O13 75°; C15-C16-C17-C18 170° | 0.00
2: C1-C2-N4-C5 173°; C2-N4-C5-C6 155°; C9-C11-C12-O13 79°; C15-C16-C17-C18 169° | 0.02
3: C1-C2-N4-C5 177°; C2-N4-C5-C6 78°; C9-C11-C12-O13 -125°; C15-C16-C17-C18 163° | 1.16
4: C1-C2-N4-C5 175°; C2-N4-C5-C6 158°; C9-C11-C12-O13 79°; C15-C16-C17-C18 38° | 1.70
5: C1-C2-N4-C5 -176°; C2-N4-C5-C6 78°; C9-C11-C12-O13 -126°; C15-C16-C17-C18 -19° | 1.72